**Electron affinities of radicals, computed (isolated molecules, 298.15 K, ±0.7 kcal/mol)**

| radical | anion | electron affinity (kcal/mol) |
| --- | --- | --- |
| CC(=O)c1c(CN)cc2cnc3ccc([NH])cc3c2c1O | CC(=O)c1c(CN)cc2cnc3ccc([NH-])cc3c2c1O | 52.2 |
| CC(=O)c1c(CN)cc2cnc3ccc(N)cc3c2c1[O] | CC(=O)c1c(CN)cc2cnc3ccc(N)cc3c2c1[O-] | 71.0 |
| [CH2]C(=O)c1c(Cl)ccc(O)c1C(=O)c1cccc(SC=O)c1C | [CH2-]C(=O)c1c(Cl)ccc(O)c1C(=O)c1cccc(SC=O)c1C | 68.2 |
| CC(=O)c1c(Cl)ccc([O])c1C(=O)c1cccc(SC=O)c1C | CC(=O)c1c(Cl)ccc([O-])c1C(=O)c1cccc(SC=O)c1C | 73.6 |
| [CH2]C(=O)c1c([N+](=O)[O-])cnnc1SCCl | [CH2-]C(=O)c1c([N+](=O)[O-])cnnc1SCCl | 71.5 |
| [CH2]C(=O)c1c[nH]nn1 | [CH2-]C(=O)c1c[nH]nn1 | 47.2 |
| CC(=O)C1=C[N]N=N1 | CC(=O)c1c[n-]nn1 | 93.3 |
| [CH2]C(=O)c1cc(B(O)O)c(CC(C)(C)C)cc1SCF | [CH2-]C(=O)c1cc(B(O)O)c(CC(C)(C)C)cc1SCF | 57.4 |
| CC(=O)c1cc(B([O])O)c(CC(C)(C)C)cc1SCF | CC(=O)c1cc(B([O-])O)c(CC(C)(C)C)cc1SCF | 86.4 |
| [CH2]C(=O)c1cc(Br)ccc1CO | [CH2-]C(=O)c1cc(Br)ccc1CO | 63.8 |
| CC(=O)c1cc(Br)ccc1C[O] | CC(=O)c1cc(Br)ccc1C[O-] | 58.7 |